# Calculated bond strengths (isolated molecules, 298.15 K, some bonds left out, from a machine-learned potential, ±0.02 eV)

## CC(=O)c1csc(C(N)=O)n1

bond	radicals formed	bond dissociation enthalpy (eV)
C-C	methyl radical ([CH3]) + NC(=O)c1nc([C]=O)cs1	3.814
C-H	[CH2]C(=O)c1csc(C(N)=O)n1 + hydrogen atom ([H])	4.157
C-C	acetyl radical (C[C]=O) + NC(=O)c1n[c]cs1	4.370
C-C	CC(=O)c1cs[c]n1 + N[C]=O	4.456
C-N	CC(=O)c1csc([C]=O)n1 + amino radical ([NH2])	4.500
N-H	CC(=O)c1csc(C([NH])=O)n1 + hydrogen atom ([H])	5.054
C-H	CC(=O)c1[c]sc(C(N)=O)n1 + hydrogen atom ([H])	5.212

## COC(=O)CN(C)C(=O)CSC

bond	radicals formed	bond dissociation enthalpy (eV)
C-S	[CH2]C(=O)N(C)CC(=O)OC + C[S]	3.065
C-S	COC(=O)CN(C)C(=O)C[S] + methyl radical ([CH3])	3.294
C-C	COC(=O)CN(C)[C]=O + [CH2]SC	3.462
C-N	[CH2]C(=O)OC + C[N]C(=O)CSC	3.729
C-C	CO[C]=O + [CH2]N(C)C(=O)CSC	3.760
C-H	COC(=O)[CH]N(C)C(=O)CSC + hydrogen atom ([H])	3.819
C-H	COC(=O)CN(C)C(=O)[CH]SC + hydrogen atom ([H])	3.827
C-O	methyl radical ([CH3]) + CSCC(=O)N(C)CC([O])=O	3.860
C-N	COC(=O)C[N]C(=O)CSC + methyl radical ([CH3])	3.939
C-H	[CH2]N(CC(=O)OC)C(=O)CSC + hydrogen atom ([H])	4.074
C-N	C[N]CC(=O)OC + CSC[C]=O	4.096
C-H	[CH2]SCC(=O)N(C)CC(=O)OC + hydrogen atom ([H])	4.142
C-H	[CH2]OC(=O)CN(C)C(=O)CSC + hydrogen atom ([H])	4.330
C-O	methoxy radical (C[O]) + CSCC(=O)N(C)C[C]=O	4.364

## COC(O)C(=O)OCC(C)(C)C

bond	radicals formed	bond dissociation enthalpy (eV)
C-O	methoxy radical (C[O]) + CC(C)(C)COC(=O)[CH]O	3.303
C-O	methyl radical ([CH3]) + CC(C)(C)COC(=O)C([O])O	3.679
C-H	CO[C](O)C(=O)OCC(C)(C)C + hydrogen atom ([H])	3.710
C-C	COC(O)C(=O)OC[C](C)C + methyl radical ([CH3])	3.824
C-C	[CH2]OC(=O)C(O)OC + tert-butyl radical (C[C](C)C)	3.842
C-C	CO[CH]O + CC(C)(C)CO[C]=O	3.858
C-O	CO[CH]C(=O)OCC(C)(C)C + hydroxyl radical ([OH])	3.940
C-H	[CH2]OC(O)C(=O)OCC(C)(C)C + hydrogen atom ([H])	4.233
C-H	COC(O)C(=O)O[CH]C(C)(C)C + hydrogen atom ([H])	4.306
C-O	COC(O)[C]=O + CC(C)(C)C[O]	4.422
C-H	[CH2]C(C)(C)COC(=O)C(O)OC + hydrogen atom ([H])	4.456
O-H	COC([O])C(=O)OCC(C)(C)C + hydrogen atom ([H])	4.696

## CC(=O)NCC=CC[N+](=O)[O-]

bond	radicals formed	bond dissociation enthalpy (eV)
C-N	[CH2]C=CCNC(C)=O + O=[N+][O-]	2.024
C-N	CC([NH])=O + [CH2]C=CC[N+](=O)[O-]	3.511
C-H	CC(=O)NCC=C[CH][N+](=O)[O-] + hydrogen atom ([H])	3.646
C-C	methyl radical ([CH3]) + O=[C]NCC=CC[N+](=O)[O-]	3.863
C-C	[CH2]NC(C)=O + [CH]=CC[N+](=O)[O-]	4.144
C-N	acetyl radical (C[C]=O) + [NH]CC=CC[N+](=O)[O-]	4.190
C-H	[CH2]C(=O)NCC=CC[N+](=O)[O-] + hydrogen atom ([H])	4.275
C-C	[CH]=CCNC(C)=O + [CH2][N+](=O)[O-]	4.391
N-H	CC(=O)[N]CC=CC[N+](=O)[O-] + hydrogen atom ([H])	4.703
C-H	CC(=O)NC[C]=CC[N+](=O)[O-] + hydrogen atom ([H])	4.728
C-H	CC(=O)NCC=[C]C[N+](=O)[O-] + hydrogen atom ([H])	4.748

## CNc1cnc(F)o1

bond	radicals formed	bond dissociation enthalpy (eV)
C-N	methyl radical ([CH3]) + [NH]c1cnc(F)o1	2.662
N-H	C[N]c1cnc(F)o1 + hydrogen atom ([H])	3.384
C-H	[CH2]Nc1cnc(F)o1 + hydrogen atom ([H])	4.075
C-N	C[NH] + Fc1nc[c]o1	4.769
C-H	CNc1[c]nc(F)o1 + hydrogen atom ([H])	5.227
C-F	CNc1cn[c]o1 + fluorine atom ([F])	5.664